Calculated vibrations (isolated molecules, harmonic):

C[C@H](O[N+](=O)[O-])c1cccs1, C6H7NO3S:

Vibrational wavenumbers, cm⁻¹: 30, 56, 87, 155, 182, 219, 256, 303, 358, 443, 523, 574, 604, 655, 674, 714, 718, 765, 774, 854, 873, 878, 921, 924, 992, 1064, 1084, 1102, 1151, 1234, 1256, 1309, 1342, 1361, 1410, 1423, 1476, 1494, 1505, 1580, 1701, 3056, 3109, 3141, 3149, 3216, 3230, 3256
Zero-point energy: 342 kJ/mol
Entropy at 298.15 K (vibrations below 60 cm^-1 counted as 60): 422.8 J/(mol K)
Rotational constants (GHz): 1.579, 0.711, 0.619

C[C@H](O[N+](=O)[O-])c1ccncc1, C7H8N2O3:

Vibrational wavenumbers, cm⁻¹: 28, 56, 74, 143, 202, 217, 259, 281, 363, 380, 414, 554, 588, 642, 678, 714, 760, 774, 798, 831, 871, 886, 947, 981, 1006, 1008, 1025, 1089, 1102, 1105, 1155, 1236, 1245, 1266, 1312, 1343, 1358, 1398, 1416, 1447, 1494, 1504, 1532, 1616, 1650, 1708, 3055, 3099, 3143, 3147, 3174, 3177, 3192, 3200
Zero-point energy: 399 kJ/mol
Entropy at 298.15 K (vibrations below 60 cm^-1 counted as 60): 427.5 J/(mol K)
Rotational constants (GHz): 1.608, 0.659, 0.590

C[C@H]([SiH3])O[N+](=O)[O-], C2H7NO3Si:

Vibrational wavenumbers, cm⁻¹: 83, 96, 128, 173, 213, 227, 322, 402, 510, 628, 649, 669, 768, 783, 850, 919, 935, 959, 961, 1013, 1074, 1135, 1267, 1317, 1365, 1414, 1494, 1512, 1708, 2261, 2273, 2283, 3043, 3075, 3122, 3131
Zero-point energy: 256 kJ/mol
Entropy at 298.15 K (vibrations below 60 cm^-1 counted as 60): 379.9 J/(mol K)
Rotational constants (GHz): 4.301, 1.258, 1.094

CCCCO[N+](=O)[O-], C4H9NO3:

Vibrational wavenumbers, cm⁻¹: 60, 75, 79, 153, 233, 252, 278, 297, 506, 578, 717, 756, 778, 848, 868, 901, 978, 1000, 1051, 1090, 1157, 1183, 1261, 1287, 1314, 1335, 1345, 1412, 1420, 1422, 1484, 1502, 1510, 1518, 1520, 1697, 3033, 3037, 3041, 3066, 3076, 3092, 3113, 3122, 3128
Zero-point energy: 368 kJ/mol
Entropy at 298.15 K (vibrations below 60 cm^-1 counted as 60): 391.9 J/(mol K)
Rotational constants (GHz): 5.718, 0.862, 0.789

CN(C)CCO[N+](=O)[O-], C4H10N2O3:

Vibrational wavenumbers, cm⁻¹: 48, 88, 112, 129, 224, 249, 267, 349, 398, 411, 434, 524, 601, 654, 764, 804, 866, 925, 977, 1047, 1072, 1091, 1103, 1126, 1190, 1237, 1301, 1312, 1324, 1325, 1402, 1427, 1445, 1470, 1485, 1493, 1497, 1505, 1513, 1517, 1710, 2924, 2943, 2948, 3082, 3084, 3094, 3096, 3131, 3142, 3160
Zero-point energy: 413 kJ/mol
Entropy at 298.15 K (vibrations below 60 cm^-1 counted as 60): 402.3 J/(mol K)
Rotational constants (GHz): 2.569, 1.096, 1.037

COC(=O)CCO[N+](=O)[O-], C4H7NO5:

Vibrational wavenumbers, cm⁻¹: 28, 47, 61, 139, 152, 174, 217, 249, 297, 367, 502, 560, 611, 678, 727, 776, 869, 876, 929, 1009, 1037, 1072, 1117, 1186, 1216, 1232, 1265, 1283, 1318, 1402, 1426, 1462, 1482, 1497, 1508, 1511, 1704, 1803, 3068, 3070, 3090, 3130, 3155, 3156, 3186
Zero-point energy: 333 kJ/mol
Entropy at 298.15 K (vibrations below 60 cm^-1 counted as 60): 426.4 J/(mol K)
Rotational constants (GHz): 3.192, 0.605, 0.571